Heats of reaction (computed, gas phase, 298.15 K, machine-learned potential, ±0.03 eV)

{"reaction": "C=CCC1CN1CC#N + O (water) → N#CCN1CC1CCCO", "type": "addition of water to the C=C bond", "reaction_enthalpy_ev": -0.392, "gibbs_energy_of_reaction_ev": 0.141, "log10_k": -2.4}
{"reaction": "C=CCN1CC1 + ClCl (chlorine) → C=CC(Cl)N1CC1 + Cl (hydrogen chloride)", "type": "chlorination of a saturated carbon", "reaction_enthalpy_ev": -1.434, "gibbs_energy_of_reaction_ev": -1.393, "log10_k": 23.5}
{"reaction": "CC(=O)C1CN1Br + ClCl (chlorine) → CC(=O)C1(Cl)CN1Br + Cl (hydrogen chloride)", "type": "chlorination of a saturated carbon", "reaction_enthalpy_ev": -1.137, "gibbs_energy_of_reaction_ev": -1.102, "log10_k": 18.6}
{"reaction": "CC(=O)CC1CN1O + NO (hydroxylamine) → CC(CC1CN1O)=NO + O (water)", "type": "oxime formation", "reaction_enthalpy_ev": -0.479, "gibbs_energy_of_reaction_ev": -0.420, "log10_k": 7.1}
{"reaction": "CC(=O)CN1CC1 + CN (methylamine) → CN=C(C)CN1CC1 + O (water)", "type": "imine formation with methylamine", "reaction_enthalpy_ev": -0.045, "gibbs_energy_of_reaction_ev": -0.006, "log10_k": 0.1}
{"reaction": "CC(=O)N1CC1C=O + ClCl (chlorine) → CC(=O)N1CC1(Cl)C=O + Cl (hydrogen chloride)", "type": "chlorination of a saturated carbon", "reaction_enthalpy_ev": -1.150, "gibbs_energy_of_reaction_ev": -1.139, "log10_k": 19.3}